Isomers (calculated, gas phase, 298.15 K)

C11H7F3N2O (±3 kJ/mol):

| isomer | ΔH relative to the lowest isomer listed (kJ/mol) |
| --- | --- |
| FC(F)(F)Oc1ncccc1-c1ccncc1 | 99.3 |
| NC(=O)c1cccc2c(C(F)(F)F)ccnc12 | 0.0 |
| O/N=C/c1c(C(F)(F)F)ccc2ncccc12 | 228.9 |
| N#CC[C@@](O)(C#N)c1ccc(C(F)(F)F)cc1 | 150.8 |

C10H12N2O2 (±3 kJ/mol):

| isomer | ΔH relative to the lowest isomer listed (kJ/mol) |
| --- | --- |
| Nc1ccc(N(C(=O)O)C2CC2)cc1 | 135.0 |
| CC(=O)[C@@H](N)NC(=O)c1ccccc1 | 63.0 |
| CC(=O)NCNC(=O)c1ccccc1 | 16.2 |
| C[C@@H](NC(=O)c1ccccc1)C(N)=O | 0.0 |
| NC[C@@H](C=O)NC(=O)c1ccccc1 | 105.2 |
| O=C(O)N(c1ccncc1)C1CCC1 | 148.8 |

C4H10O3SSi (±0.8 kJ/mol):

| isomer | ΔH relative to the lowest isomer listed (kJ/mol) |
| --- | --- |
| CS(=O)(=O)/C=C\OC[SiH3] | 19.7 |
| CS(=O)(=O)/C=C/OC[SiH3] | 0.0 |